Calculated tautomeric equilibria (isolated molecules, 298.15 K, ±0.013 to 0.03 eV)

tautomer A: tautomer B | ΔH (A to B) (eV) | ΔG (A to B) (eV)
CC(=O)NCC(=O)NCC(=O)O: CC(O)=NC=C(O)NC=C(O)O | 2.327 | 2.308
CC(=O)NCC(=O)NCC(=O)O: CC(O)=NCC(O)=NCC(=O)O | 1.217 | 1.263
CC(=O)NCC(=O)NCC(=O)O: CC(=O)NC=C(O)NC=C(O)O | 1.974 | 1.969
CC(=O)NCC(=O)NCC(=O)O: CC(=O)NCC(O)=NCC(=O)O | 0.505 | 0.504
CC(=O)NCC(=O)NCC(F)(F)F: C=C(O)NCC(=O)NCC(F)(F)F | 1.086 | 1.107
CC(=O)NCC(=O)NCC(F)(F)F: CC(=O)NCC(O)=NCC(F)(F)F | 0.472 | 0.483
CC(=O)NCC(=O)NCC(F)(F)F: C=C(O)NC=C(O)NCC(F)(F)F | 2.094 | 2.112
CC(=O)NCC(=O)NCC(F)(F)F: CC(O)=NCC(=O)NCC(F)(F)F | 0.554 | 0.536
CC(=O)NCC(=O)NCC(N)=O: CC(O)=NC=C(O)NCC(N)=O | 1.337 | 1.343
CC(=O)NCC(=O)NCC(N)=O: CC(O)=NCC(=O)NCC(N)=O | 0.556 | 0.567
CC(=O)NCC(=O)NCC(N)=O: C=C(O)NCC(=O)NCC(N)=O | 1.057 | 1.081
CC(=O)NCC(=O)NCC(N)=O: C=C(O)NCC(O)=NCC(N)=O | 1.629 | 1.659
CC(=O)NCC(=O)NCC1CC1: CC(O)=NC=C(O)NCC1CC1 | 1.382 | 1.353
CC(=O)NCC(=O)NCC1CC1: CC(O)=NCC(O)=NCC1CC1 | 1.222 | 1.231
CC(=O)NCC(=O)NCC1CC1: C=C(O)NCC(=O)NCC1CC1 | 1.145 | 1.118
CC(=O)NCC(=O)NCC1CC1: CC(O)=NCC(=O)NCC1CC1 | 0.575 | 0.525
CC(=O)NCC(=O)NCCc1ccccc1: C=C(O)NCC(=O)NCCc1ccccc1 | 1.122 | 1.125
CC(=O)NCC(=O)NCCc1ccccc1: C=C(O)NCC(O)=NCCc1ccccc1 | 1.852 | 1.845
CC(=O)NCC(=O)NCCc1ccccc1: CC(O)=NC=C(O)NCCc1ccccc1 | 1.421 | 1.400
CC(=O)NCC(=O)NCCc1ccccc1: CC(O)=NCC(=O)NCCc1ccccc1 | 0.594 | 0.595
CC(=O)NCC(=O)NCF: CC(O)=NC=C(O)NCF | 1.284 | 1.289
CC(=O)NCC(=O)NCF: CC(O)=NCC(=O)NCF | 0.626 | 0.674
CC(=O)NCC(=O)NCF: C=C(O)NCC(O)=NCF | 1.679 | 1.696
CC(=O)NCC(=O)NCF: CC(O)=NCC(O)=NCF | 1.169 | 1.160
CC(=O)NCC(=O)NCO: CC(=O)NCC(O)=NCO | 0.600 | 0.594
CC(=O)NCC(=O)NCO: C=C(O)NCC(O)=NCO | 1.758 | 1.742
CC(=O)NCC(=O)NCO: CC(=O)NC=C(O)NCO | 0.920 | 0.945
CC(=O)NCC(=O)NCO: CC(O)=NC=C(O)NCO | 1.391 | 1.384
CC(=O)NCC(=O)NCOC(C)=O: C=C(O)OCNC(=O)CNC(C)=O | 1.069 | 1.128
CC(=O)NCC(=O)NCOC(C)=O: CC(=O)NCC(O)=NCOC(C)=O | 0.568 | 0.571
CC(=O)NCC(=O)NCOC(C)=O: C=C(O)OCNC(O)=CNC(C)=O | 2.070 | 2.130
CC(=O)NCC(=O)NCOC(C)=O: C=C(O)NCC(=O)NCOC(C)=O | 1.130 | 1.171
CC(=O)NCC(=O)NCS(C)(=O)=O: C=C(O)NC=C(O)NCS(C)(=O)=O | 2.169 | 2.140
CC(=O)NCC(=O)NCS(C)(=O)=O: CC(O)=NC=C(O)NCS(C)(=O)=O | 1.441 | 1.421
CC(=O)NCC(=O)NCS(C)(=O)=O: C=C(O)NCC(O)=NCS(C)(=O)=O | 1.793 | 1.796
CC(=O)NCC(=O)NCS(C)(=O)=O: CC(=O)NCC(O)=NCS(C)(=O)=O | 0.596 | 0.554
CC(=O)NCC(F)(F)F: CC(O)=NCC(F)(F)F | 0.542 | 0.566
CC(=O)NCC(F)(F)F: C=C(O)NCC(F)(F)F | 1.092 | 1.132
CC(=O)NCC1CC1: C=C(O)NCC1CC1 | 1.042 | 1.077
CC(=O)NCC1CC1: CC(O)=NCC1CC1 | 0.577 | 0.597
CC(=O)NCF: C=C(O)NCF | 0.976 | 1.021
CC(=O)NCF: CC(O)=NCF | 0.516 | 0.548